# Calculated electron affinities of radicals (isolated molecules, 298.15 K, ±0.02 eV)

radical: anion | electron affinity (eV)
CC(C)(C)[C]1CC(CO)OC1=O: CC(C)(C)[C-]1CC(CO)OC1=O | 1.887
CC(C)(C)C1CC(C[O])OC1=O: CC(C)(C)C1CC(C[O-])OC1=O | 2.562
N#C[CH]CCB(O)O: N#C[CH-]CCB(O)O | 1.777
N#CCCCB([O])O: N#CCCCB([O-])O | 3.616
[CH2]C(=O)c1cnnc(C(=O)O)c1: [CH2-]C(=O)c1cnnc(C(=O)O)c1 | 2.963
CC(=O)c1cnnc(C([O])=O)c1: CC(=O)c1cnnc(C(=O)[O-])c1 | 4.077
[O]Cc1c[nH]c(Br)n1: [O-]Cc1c[nH]c(Br)n1 | 2.115
OCC1=C[N]C(Br)=N1: OCc1c[n-]c(Br)n1 | 3.107
[CH2]C(=O)NC[N+](=O)[O-]: [CH2-]C(=O)NC[N+](=O)[O-] | 2.155
CC(=O)[N]C[N+](=O)[O-]: CC(=O)[N-]C[N+](=O)[O-] | 3.455
[NH]CCCc1cccc(-c2ccccc2)c1: [NH-]CCCc1cccc(-c2ccccc2)c1 | 1.149
CC(C)(C)CC[O]: CC(C)(C)CC[O-] | 1.928